Distorted molecules: calculated positions (Å) and forces (kJ/mol/Å, ±0.9); atoms in the order of the SMILES, hydrogens last

CP(C)/C=N/C(=O)CCc1ccccc1

Energy above the relaxed shape: 193.8 kJ/mol

31
positions, forces
C 1.252 -3.336 -0.817 457.8 -296.4 -178.6
P 1.832 -1.878 -1.730 -105.9 -48.7 -79.5
C 0.233 -1.482 -2.619 246.3 30.1 -240.4
C 1.603 -0.619 -0.506 52.0 -62.4 351.6
N 1.646 -0.853 0.783 -45.3 39.2 -63.1
C 1.602 0.250 1.741 416.9 30.1 -443.2
O 2.519 1.101 1.655 -233.1 -143.2 91.5
C 0.544 0.162 2.669 -366.2 203.0 7.4
C -0.421 1.522 2.514 216.7 -228.7 -200.7
C -0.968 1.478 1.107 100.9 191.2 -73.8
C -0.369 2.374 0.183 -108.6 -2.4 -257.0
C -0.810 2.454 -1.203 -169.5 -358.5 314.9
C -1.861 1.517 -1.571 195.5 285.1 -18.3
C -2.426 0.719 -0.624 -201.6 -228.2 -27.9
C -1.998 0.646 0.674 215.4 214.9 -10.7
H 2.038 -3.623 -0.045 -44.8 19.4 -113.5
H 0.482 -3.204 -0.216 -397.2 89.7 213.3
H 1.114 -4.269 -1.506 21.2 176.8 108.9
H -0.607 -1.456 -2.013 -154.6 -43.9 114.7
H 0.365 -0.440 -2.985 -11.4 -63.2 -12.4
H 0.175 -2.181 -3.511 -27.7 86.2 106.6
H 1.546 0.391 -0.785 -20.5 145.0 -84.1
H 0.963 0.278 3.602 61.1 -28.0 233.8
H -0.124 -0.693 2.533 56.3 3.2 18.6
H 0.247 2.373 2.648 -42.3 -0.9 24.2
H -1.201 1.402 3.192 -103.0 15.7 144.8
H 0.434 3.045 0.414 27.3 4.6 65.4
H -0.325 3.012 -1.934 64.6 108.0 -87.2
H -2.215 1.606 -2.582 -26.8 -42.4 -19.1
H -3.254 0.007 -0.873 74.8 83.4 -13.5
H -2.334 0.029 1.414 -148.2 -178.8 127.2

CC#Cc1cc(Cl)n[nH]1

Energy above the relaxed shape: 67.7 kJ/mol

14
positions, forces
C -3.215 -0.242 -0.750 165.1 -426.3 -248.7
C -1.836 -0.110 -0.367 51.2 -55.8 -40.0
C -0.654 -0.149 -0.131 28.9 54.2 18.7
C 0.710 0.042 0.164 153.3 3.0 208.4
C 1.876 -0.093 -0.594 -35.7 55.6 210.3
C 2.910 0.170 0.317 115.9 41.4 112.5
Cl 4.668 0.184 0.011 -162.4 -3.4 13.8
N 2.485 0.453 1.570 132.1 -36.1 -114.0
N 1.183 0.344 1.505 -124.4 -74.3 -384.1
H -3.639 -1.160 -0.322 -0.1 36.2 -3.6
H -3.681 0.553 -0.436 -294.9 404.5 165.2
H -3.353 -0.316 -1.867 36.2 10.6 106.4
H 1.997 -0.324 -1.600 -6.4 -32.3 -134.7
H 0.614 0.518 2.285 -58.8 22.7 90.0